Calculated bond lengths and angles of O=CCOc1cccc(O)c1 (isolated molecules, atoms numbered as in the SMILES, hydrogens last)

| bond | length (Å) |
| --- | --- |
| O1=C2 | 1.204 |
| C2-C3 | 1.509 |
| C3-O4 | 1.409 |
| O4-C5 | 1.363 |
| C5:C6 | 1.396 |
| C6:C7 | 1.382 |
| C7:C8 | 1.394 |
| C8:C9 | 1.386 |
| C9-O10 | 1.363 |
| C9:C11 | 1.395 |
| C11:C5 | 1.388 |

| angle | value (degrees) |
| --- | --- |
| O1-C2-C3 | 122.3 |
| C2-C3-O4 | 107.2 |
| C3-O4-C5 | 117.4 |
| O4-C5-C6 | 115.7 |
| O4-C5-C11 | 123.5 |
| C6-C5-C11 | 120.9 |
| C5-C6-C7 | 119.1 |
| C6-C7-C8 | 121.2 |
| C7-C8-C9 | 118.8 |
| C8-C9-O10 | 122.7 |
| C8-C9-C11 | 121.2 |
| O10-C9-C11 | 116.1 |
| C9-C11-C5 | 118.9 |